Enthalpies of isomers of C16H24N4O, computed (gas phase, 298.15 K, ±1.3 kJ/mol)

isomer,enthalpy above the lowest of these (kJ/mol)
C#CN([C@@H](C)O[C@H]1Cc2ncc(N)cc2CN1)C(C)(C)C,1.6
C#CN([C@@H](C)O[C@@H]1Cc2ncc(N)cc2CN1)C(C)(C)C,0.0